## Calculated isomers (isolated molecules, 298.15 K)

### C5H9N3O3 (±0.5 kcal/mol)

isomer	relative enthalpy (kcal/mol)
NC[C@@H]1CC(=O)N([N+](=O)[O-])C1	113.2
CN(C)/C=N/C(=O)C[N+](=O)[O-]	106.9
COCO[C@@H](O)c1ncn[nH]1	63.4
COc1n[nH]c(OCCO)n1	63.4
CC(=O)CNC(=O)NC(N)=O	0.0

### C7H12N2O2Si (±0.2 kcal/mol)

isomer	relative enthalpy (kcal/mol)
C[Si](C)(C)/C=N\OC(=O)CC#N	0.4
C[Si](C)(C)/C=N/OC(=O)CC#N	0.0

### C9H12O2 (±0.5 kcal/mol)

isomer	relative enthalpy (kcal/mol)
CC(=O)CC1=C[C@@H](C(C)=O)C1	6.0
C=C[C@@H]1C[C@@H](C2CC2)C(=O)O1	0.0

### C12H16OSi (±0.2 kcal/mol)

isomer	relative enthalpy (kcal/mol)
Cc1ccc([C@@H]2CC[C@@H]([SiH3])C2=O)cc1	0.9
Cc1ccc([C@@H]2CC[C@H]([SiH3])C2=O)cc1	0.0

### C9H7N3O (±0.2 kcal/mol)

isomer	relative enthalpy (kcal/mol)
C(=C/c1nnon1)/c1ccccc1	5.0
C(=C\c1nnon1)/c1ccccc1	0.0

### C13H23NS (±0.2 kcal/mol)

isomer	relative enthalpy (kcal/mol)
C1CC[C@@H]2S[C@H]3CCNC[C@@H]3CC[C@@H]2C1	6.6
C1CC[C@@H]2S[C@@H]3CCNC[C@@H]3CC[C@H]2C1	2.6
C1CC[C@@H]2S[C@@H]3CCNC[C@H]3CC[C@@H]2C1	2.3
C1CC[C@@H]2S[C@@H]3CCNC[C@H]3CC[C@H]2C1	0.0

### C14H19N3S (±0.3 kcal/mol)

isomer	relative enthalpy (kcal/mol)
c1ccc(/N=N/[C@@H]2CSCC[C@@H]3CCC[C@@H]32)nc1	4.0
c1ccc(/N=N/[C@@H]2CSCC[C@H]3CCC[C@@H]32)nc1	0.6
c1ccc(/N=N/[C@@H]2CSCC[C@@H]3CCC[C@H]32)nc1	0.0

### C8H14F3N3O5S (±0.3 kcal/mol)

isomer	relative enthalpy (kcal/mol)
CC(=O)N([C@@H](C)CNO)[C@@]1(C(F)(F)F)O[C@@H]1S(N)(=O)=O	8.0
CC(=O)N([C@@H](C)CNO)[C@]1(C(F)(F)F)O[C@H]1S(N)(=O)=O	5.6
CC(=O)N([C@@H](C)CNO)[C@@]1(C(F)(F)F)O[C@H]1S(N)(=O)=O	2.0
CC(=O)N([C@@H](C)CNO)[C@]1(C(F)(F)F)O[C@@H]1S(N)(=O)=O	0.0